Computed vibrations (gas phase, harmonic)

**CNCc1c[nH]nc1CCl, C6H10ClN3**

Harmonic vibrations (cm^-1): 34, 86, 103, 121, 130, 237, 257, 304, 357, 381, 406, 508, 660, 680, 719, 767, 778, 813, 825, 923, 958, 982, 990, 1081, 1129, 1150, 1162, 1193, 1208, 1240, 1278, 1308, 1326, 1391, 1429, 1459, 1468, 1486, 1492, 1501, 1513, 1524, 1531, 1623, 2956, 2972, 3055, 3078, 3110, 3127, 3182, 3260, 3517, 3690
Zero-point energy: 4.492 eV
Entropy at 298.15 K (vibrations below 60 cm^-1 counted as 60): 421.4 J/(mol K)
Rotational constants (GHz): 1.187, 0.989, 0.602

**CS(=O)(=O)c1cncnn1, C4H5N3O2S**

Harmonic vibrations (cm^-1): 32, 112, 169, 196, 252, 288, 319, 360, 374, 481, 531, 549, 635, 762, 778, 801, 943, 976, 981, 1014, 1028, 1076, 1123, 1169, 1210, 1236, 1353, 1383, 1392, 1436, 1454, 1464, 1548, 1593, 3066, 3172, 3190, 3206, 3216
Zero-point energy: 2.782 eV
Entropy at 298.15 K (vibrations below 60 cm^-1 counted as 60): 391.1 J/(mol K)
Rotational constants (GHz): 2.661, 0.872, 0.762